Cube of single atoms of C and N, C17N2, computed

Start (Å):
C 0.02 0.11 0.04
C 1.66 0.02 0.11
C 3.14 0.10 0.06
C 3.09 1.34 -0.08
C 3.21 2.91 -0.02
C 2.10 3.19 0.08
C 0.56 3.34 -0.02
C 0.02 2.28 0.09
C -0.07 0.00 2.32
C 2.30 -0.11 3.20
C 3.21 0.42 3.30
C 3.32 1.94 3.25
C 2.87 3.24 3.22
C 1.36 3.12 3.21
C 0.10 3.10 3.36
C -0.04 1.51 3.30
N 3.27 0.10 1.63
C 3.29 3.22 1.59
N -0.02 3.30 1.60

Relaxed: C17N2
Energy released: 842 kcal/mol, ±2%

* * *

House of single atoms of F and Li, Li8F8

Start (Å):
F -3.77 0.09 0.02
Li -2.03 0.09 0.00
F -0.20 -0.01 0.04
Li 1.60 -0.03 -0.00
F 3.36 -0.07 0.05
Li 3.86 1.37 0.11
F 4.03 3.08 -0.03
Li 3.82 4.91 0.13
F 2.82 6.26 -0.04
Li 1.54 7.55 0.11
F 0.03 8.81 0.04
Li -1.08 7.86 -0.02
F -2.41 6.55 0.00
Li -3.71 5.32 -0.01
F -3.87 3.73 -0.02
Li -3.78 1.74 -0.03

Relaxed: Li8F8
Energy released: 53 kcal/mol, ±2%

Relaxed positions (Å):
F -3.25 0.65 -0.05
Li -1.82 -0.25 -0.03
F -0.19 -0.70 -0.00
Li 1.47 -0.39 0.03
F 2.97 0.39 0.07
Li 3.95 1.77 0.11
F 4.45 3.38 0.14
Li 4.10 5.04 0.14
F 3.25 6.50 0.12
Li 1.84 7.43 0.08
F 0.22 7.90 0.03
Li -1.43 7.55 -0.01
F -2.92 6.75 -0.06
Li -3.90 5.37 -0.08
F -4.43 3.77 -0.08
Li -4.10 2.11 -0.07